Computed vibrations (gas phase, harmonic)

**C=CC[C@@H]1NC(=O)[C@@H]1[S@](C)=O, C7H11NO2S**

Frequencies (harmonic, cm-1): 53, 69, 85, 92, 132, 145, 198, 228, 255, 319, 366, 385, 422, 430, 474, 514, 633, 645, 696, 759, 773, 880, 926, 945, 950, 962, 987, 998, 1014, 1026, 1098, 1114, 1138, 1161, 1202, 1224, 1254, 1290, 1321, 1337, 1338, 1388, 1419, 1459, 1459, 1475, 1494, 1692, 1852, 3033, 3043, 3043, 3105, 3117, 3139, 3148, 3151, 3163, 3239, 3624
Zero-point energy: 109.9 kcal/mol
Entropy at 298.15 K (vibrations below 60 cm^-1 counted as 60): 456.3 J/(mol K)
Rotational constants (GHz): 1.609, 0.674, 0.558

**C=CC[C@@H]1NC(=O)[C@H]1[S@@](C)=O, C7H11NO2S**

Frequencies (harmonic, cm-1): 53, 60, 75, 101, 128, 164, 186, 215, 242, 337, 356, 372, 393, 430, 488, 539, 609, 656, 699, 740, 812, 879, 927, 943, 947, 961, 990, 1003, 1023, 1043, 1080, 1115, 1128, 1163, 1192, 1225, 1251, 1282, 1320, 1336, 1339, 1389, 1408, 1457, 1458, 1472, 1483, 1694, 1850, 3030, 3044, 3062, 3087, 3107, 3143, 3149, 3151, 3167, 3239, 3624
Zero-point energy: 109.8 kcal/mol
Entropy at 298.15 K (vibrations below 60 cm^-1 counted as 60): 459.0 J/(mol K)
Rotational constants (GHz): 1.890, 0.562, 0.492